Computed enthalpies of isomers (isolated molecules, 298.15 K)

C7H12N2O (±1.9 kJ/mol):

| isomer | enthalpy above the lowest of these (kJ/mol) |
| --- | --- |
| CC[C@](N)(C#N)CC(C)=O | 0 |
| CC(C)[C@](N)(C#N)CC=O | 32 |
| C=C[C@](N)(C#N)CCCO | 91 |

C14H16O (±1 kJ/mol):

| isomer | enthalpy above the lowest of these (kJ/mol) |
| --- | --- |
| C=CC/C=C\[C@H](C=O)Cc1ccccc1 | 0 |
| C=CC/C=C/[C@H](C=O)Cc1ccccc1 | 2 |

C7H6F3NO3 (±3 kJ/mol):

| isomer | enthalpy above the lowest of these (kJ/mol) |
| --- | --- |
| C=C/C=C(\C(N)=O)C(=O)OC(F)(F)F | 0 |
| C=C[C@H](OC(=O)CC#N)OC(F)(F)F | 66 |

C7H9F3O (±0.9 kJ/mol):

| isomer | enthalpy above the lowest of these (kJ/mol) |
| --- | --- |
| C=CCC/C(O)=C/C(F)(F)F | 0 |
| C=CCC/C(O)=C\C(F)(F)F | 9 |